# Proton affinities (calculated, gas phase, 298.15 K, machine-learned potential, ±2 kJ/mol)

## CC(C)(C)c1conn1

ion formed: atom, proton affinity (kJ/mol)
CC(C)(C)c1con[nH+]1: N, 834.1
CC(C)(C)c1co[nH+]n1: N, 801.7

## C=CC(C#CC)OC(C)=N

C=CC(C#CC)OC(C)=[NH2+]: N, 966.9
C=CC(C#CC)[OH+]C(C)=N: O, 802.9

## CCc1ccc(F)nc1

CCc1ccc(F)[nH+]c1: N, 902.0

## O=P(O)(O)Oc1ncccc1Br

O=P(O)(O)Oc1[nH+]cccc1Br: N, 912.7
O=P(O)(O)[OH+]c1ncccc1Br: O, 738.4

## CC(C)c1ccnc(C(C)(C)C)c1

CC(C)c1cc[nH+]c(C(C)(C)C)c1: N, 979.9